Calculated reaction energies (gas phase, 298.15 K, ±0.03 eV)

reaction: heat of reaction (eV)
- ON=CC1CCOCS1 + methane, C → C=NO + CC1CCOCS1: 0.215
- CC(C)c1nccc(N(C)C)n1 + chlorine, ClCl → CC(CCl)c1nccc(N(C)C)n1 + hydrogen chloride, Cl: -1.273